## Geometry (calculated, isolated molecules, Å, at the energy minimum)

17
C6H8O3
H 1.527 -0.966 2.853
O -0.450 -1.820 -1.110
O -2.436 2.745 -1.881
O -0.179 -2.224 1.442
C -1.424 2.307 -1.382
H 1.435 -1.061 -0.827
C 0.407 -0.941 -0.453
C 0.009 0.492 -0.653
H 2.236 -0.134 1.441
H -0.647 2.990 -0.990
C -1.127 0.877 -1.241
C 1.311 -0.428 1.936
H 0.706 1.245 -0.297
H -0.754 -2.442 -0.433
C 0.463 -1.281 1.040
H -1.839 0.160 -1.625
H 0.761 0.481 2.180
SMILES: CC(=O)[C@@H](O)/C=C/C=O

17
C6H8O3
H -1.906 0.730 0.858
O 0.343 -2.000 -1.074
H 1.824 0.027 -1.163
C 0.128 0.012 1.098
C -0.866 -1.902 -1.133
H 0.497 1.089 -1.568
C 1.027 1.099 0.491
H 0.633 -0.942 0.930
O -0.040 0.259 2.467
H -1.454 -2.666 -1.667
H 2.090 1.799 -1.206
C -1.220 0.002 0.440
H -2.684 -0.741 -0.858
C -1.656 -0.819 -0.527
O 1.421 1.983 1.221
C 1.394 1.005 -0.956
H 0.468 1.064 2.647
SMILES: CC(=O)[C@@H](O)/C=C\C=O

15
C5H7ClO2
H 0.725 0.063 -2.312
O 0.990 -0.490 1.715
H -1.275 -0.979 -0.753
H -0.494 1.222 -1.797
C 0.567 0.978 -1.743
C -0.885 -0.804 0.241
H 1.141 1.794 -2.172
H -1.346 -0.713 2.306
O 1.533 1.641 0.335
C 0.586 -0.524 0.380
H 1.441 0.361 1.826
C -1.690 -0.856 1.295
Cl -3.377 -1.179 1.144
H 1.135 -1.309 -0.160
C 0.950 0.794 -0.305
SMILES: CC(=O)[C@@H](O)/C=C/Cl

16
C5H8O3
H -2.263 2.145 -1.261
H -0.294 -1.565 -0.170
H -1.078 1.313 0.602
H -0.241 -1.215 2.425
C -1.005 0.423 -0.014
C -0.302 -0.759 0.576
H -1.522 -0.508 -1.842
O -2.225 1.384 -1.847
H 3.065 -0.076 -0.006
O -0.935 -1.190 1.751
H 1.776 -0.461 -1.186
C 2.018 0.054 -0.257
C 1.163 -0.441 0.872
H 1.814 1.113 -0.415
O 1.587 -0.594 1.997
C -1.558 0.379 -1.225
SMILES: CC(=O)[C@@H](O)/C=C/O